# Computed effects of one substituent (isolated molecules, 298.15 K, ±0.03 eV)

## Bond dissociation enthalpy

substituent: molecule | product | bond dissociation enthalpy (eV)
benzyl: Oc1ncccc1Cc1ccccc1 | Oc1nc[c]cc1Cc1ccccc1 + [H] | 4.938
methoxy: COc1cccnc1O | COc1c[c]cnc1O + [H] | 4.948
amino: Nc1cccnc1O | Nc1c[c]cnc1O + [H] | 4.949
cyclopropyl: Oc1ncccc1C1CC1 | Oc1nc[c]cc1C1CC1 + [H] | 4.960
acetamido: CC(=O)Nc1cccnc1O | CC(=O)Nc1c[c]cnc1O + [H] | 4.960
vinyl: C=Cc1cccnc1O | C=Cc1c[c]cnc1O + [H] | 4.962
hydroxymethyl: OCc1cccnc1O | OCc1c[c]cnc1O + [H] | 4.964
aminomethyl: NCc1cccnc1O | NCc1c[c]cnc1O + [H] | 4.964
isopropyl: CC(C)c1cccnc1O | CC(C)c1c[c]cnc1O + [H] | 4.964
acetoxy: CC(=O)Oc1cccnc1O | CC(=O)Oc1c[c]cnc1O + [H] | 4.972
fluoro: Oc1ncccc1F | Oc1nc[c]cc1F + [H] | 4.973
bromo: Oc1ncccc1Br | Oc1nc[c]cc1Br + [H] | 4.973
chloro: Oc1ncccc1Cl | Oc1nc[c]cc1Cl + [H] | 4.975
ethynyl: C#Cc1cccnc1O | C#Cc1c[c]cnc1O + [H] | 4.979
methoxycarbonyl: COC(=O)c1cccnc1O | COC(=O)c1c[c]cnc1O + [H] | 4.981
carbamoyl: NC(=O)c1cccnc1O | NC(=O)c1c[c]cnc1O + [H] | 4.984
carboxy: O=C(O)c1cccnc1O | O=C(O)c1c[c]cnc1O + [H] | 4.987
methylsulfonyl: CS(=O)(=O)c1cccnc1O | CS(=O)(=O)c1c[c]cnc1O + [H] | 4.996
nitro: O=[N+]([O-])c1cccnc1O | O=[N+]([O-])c1c[c]cnc1O + [H] | 5.003
trifluoromethyl: Oc1ncccc1C(F)(F)F | Oc1nc[c]cc1C(F)(F)F + [H] | 5.003

H: CSCc1ccc(F)cc1 | CS[CH]c1ccc(F)cc1 + [H] | 3.643
trimethylsilyl: C[Si](C)(C)CSCc1ccc(F)cc1 | C[Si](C)(C)CS[CH]c1ccc(F)cc1 + [H] | 3.659
acetamido: CC(=O)NCSCc1ccc(F)cc1 | CC(=O)NCS[CH]c1ccc(F)cc1 + [H] | 3.702
methylthio: CSCSCc1ccc(F)cc1 | CSCS[CH]c1ccc(F)cc1 + [H] | 3.714
2-thienyl: Fc1ccc(CSCc2cccs2)cc1 | Fc1ccc([CH]SCc2cccs2)cc1 + [H] | 3.797
methylsulfinyl: CS(=O)CSCc1ccc(F)cc1 | CS(=O)CS[CH]c1ccc(F)cc1 + [H] | 3.807

## Hydrolysis of the C(=O)-O bond with O

substituent: molecule | product | reaction enthalpy (eV)
fluoro: NCC(N)C(=O)OCF | NCC(N)C(=O)O + OCF | -0.097
methylsulfonyl: CS(=O)(=O)COC(=O)C(N)CN | CS(=O)(=O)CO + NCC(N)C(=O)O | -0.090
bromo: NCC(N)C(=O)OCBr | NCC(N)C(=O)O + OCBr | -0.072
methoxy: COCOC(=O)C(N)CN | COCO + NCC(N)C(=O)O | -0.053
acetyl: CC(=O)COC(=O)C(N)CN | CC(=O)CO + NCC(N)C(=O)O | -0.041
formyl: NCC(N)C(=O)OCC=O | NCC(N)C(=O)O + O=CCO | -0.038
acetamido: CC(=O)NCOC(=O)C(N)CN | CC(=O)NCO + NCC(N)C(=O)O | -0.035
trifluoromethyl: NCC(N)C(=O)OCC(F)(F)F | NCC(N)C(=O)O + OCC(F)(F)F | -0.005
methylthio: CSCOC(=O)C(N)CN | CSCO + NCC(N)C(=O)O | 0.006
aminomethyl: NCCOC(=O)C(N)CN | NCC(N)C(=O)O + NCCO | 0.022
cyano: N#CCOC(=O)C(N)CN | N#CCO + NCC(N)C(=O)O | 0.026
mercapto: NCC(N)C(=O)OCS | NCC(N)C(=O)O + OCS | 0.060
hydroxymethyl: NCC(N)C(=O)OCCO | NCC(N)C(=O)O + OCCO | 0.074
amino: NCOC(=O)C(N)CN | NCC(N)C(=O)O + NCO | 0.081
vinyl: C=CCOC(=O)C(N)CN | C=CCO + NCC(N)C(=O)O | 0.084
dimethylamino: CN(C)COC(=O)C(N)CN | CN(C)CO + NCC(N)C(=O)O | 0.103
phenyl: NCC(N)C(=O)OCc1ccccc1 | NCC(N)C(=O)O + OCc1ccccc1 | 0.108
benzyl: NCC(N)C(=O)OCCc1ccccc1 | NCC(N)C(=O)O + OCCc1ccccc1 | 0.115
methyl: CCOC(=O)C(N)CN | CCO + NCC(N)C(=O)O | 0.127
ethyl: CCCOC(=O)C(N)CN | CCCO + NCC(N)C(=O)O | 0.127